## Reaction enthalpies from bond strengths, calculated (gas phase, 298.15 K, bond dissociation enthalpies in kJ/mol, machine-learned potential, ±2 kJ/mol)

CCCNC(=O)OCC + hydrogen peroxide, OO → CCOO + CCCNC(=O)O: ΔH -16.2 kJ/mol
  broken: O-C in CCCNC(=O)OCC 415.6, O-O in hydrogen peroxide, OO 209.5
  formed: O-O in CCOO 184.5, C-O in CCCNC(=O)O 456.8